# Electron affinities of radicals, computed (gas phase, 298.15 K, machine-learned potential, ±0.5 kcal/mol)

{"radical": "C#CC(=COC([CH2])=O)C1CC1", "anion": "C#CC(=COC([CH2-])=O)C1CC1", "electron_affinity_kcal_per_mol": 55.0}
{"radical": "[C]#CC(=COC(C)=O)C1CC1", "anion": "[C-]#CC(=COC(C)=O)C1CC1", "electron_affinity_kcal_per_mol": 71.5}